**Interaction energies (computed, gas phase, molecules kept rigid in the shapes that they have in contact, zero with the same shapes far apart, ±0.4 kJ/mol)**

CS and Clc1ccccc1, S···C:

distance (Å): energy (kJ/mol)
3.57: -7.7
3.77: -14.1
3.97: -15.6
4.17: -14.8
4.37: -13.0
4.67: -10.1
4.97: -7.6
5.47: -4.6
5.97: -2.9
6.97: -1.2
7.97: -0.6
9.97: -0.2

C/N=C(/C)S and N#Cc1ccccc1, S···C:

3.29: -14.3
3.49: -23.2
3.69: -25.3
3.89: -24.0
4.09: -21.3
4.39: -16.8
4.69: -12.9
5.19: -8.1
5.69: -5.1
6.69: -2.4
7.69: -1.3
9.69: -0.5